Geometry and vibrations (computed, gas phase, Å, at the energy minimum)

c1cc2c([nH]1)CC[C@@H](/N=N/[C@H]1CCCCCCS1)CC2, C16H25N3S:

45
c1cc2c([nH]1)CC[C@@H](/N=N/[C@H]1CCCCCCS1)CC2
C -4.082 0.855 -2.329
S 3.046 -1.040 0.397
C 4.023 -2.281 2.694
N 0.107 0.582 -0.585
H 2.817 1.956 3.597
H -5.858 1.269 -5.101
C -1.235 0.174 -1.033
H -0.246 -0.913 -2.566
H 4.289 0.565 4.583
C 3.704 0.036 3.828
C 1.888 0.295 0.769
H -1.880 2.195 -1.381
H 2.925 -0.500 4.380
H -1.549 -0.695 -0.445
H 3.791 1.482 2.227
C -3.650 1.050 -0.909
C 4.643 -0.960 3.136
C 2.799 -2.173 1.791
H 5.457 -1.205 3.821
C -5.165 1.500 -2.991
H 2.226 1.126 0.145
H -2.060 -1.303 -4.076
H 1.097 1.605 2.192
C 3.054 1.113 2.946
H -3.898 0.169 -0.309
C -1.089 -0.222 -2.500
C -2.322 -0.901 -3.095
H -2.587 -1.762 -2.473
H -5.832 2.229 -2.563
N -4.185 0.128 -4.420
H -4.220 1.877 -0.485
C 1.760 0.736 2.220
H -1.980 1.657 0.290
H -0.831 0.663 -3.086
H 2.548 -3.148 1.378
C -5.206 1.031 -4.281
H -3.963 -0.368 -5.262
H 1.215 -0.025 2.782
N 0.547 -0.129 0.328
H 1.926 -1.832 2.341
H 5.103 -0.472 2.275
C -2.161 1.354 -0.744
H 4.791 -2.863 2.178
H 3.735 -2.862 3.575
C -3.492 0.011 -3.242

Vibrational wavenumbers, cm⁻¹: 11, 23, 41, 46, 74, 105, 112, 149, 157, 179, 191, 246, 250, 252, 286, 312, 329, 335, 365, 382, 422, 428, 451, 463, 474, 491, 512, 568, 593, 616, 642, 678, 685, 699, 727, 732, 751, 757, 833, 839, 851, 861, 896, 915, 917, 927, 930, 941, 1009, 1018, 1020, 1024, 1046, 1055, 1069, 1083, 1096, 1101, 1107, 1114, 1128, 1143, 1162, 1169, 1186, 1200, 1222, 1224, 1245, 1266, 1276, 1284, 1291, 1297, 1304, 1311, 1324, 1330, 1338, 1346, 1371, 1380, 1385, 1387, 1388, 1399, 1401, 1405, 1412, 1446, 1470, 1482, 1483, 1486, 1487, 1492, 1493, 1495, 1498, 1509, 1513, 1525, 1599, 1636, 3009, 3012, 3013, 3013, 3018, 3027, 3027, 3033, 3034, 3038, 3046, 3061, 3063, 3067, 3074, 3074, 3077, 3080, 3081, 3085, 3086, 3134, 3240, 3274, 3683
Zero-point energy: 1039.1 kJ/mol
Entropy at 298.15 K (vibrations below 60 cm^-1 counted as 60): 590.4 J/(mol K)
Rotational constants (GHz): 1.027, 0.105, 0.099

c1cc2c([nH]1)CCCC2, C8H11N:

20
c1cc2c([nH]1)CCCC2
H 2.732 0.132 -1.657
C 0.851 0.865 -2.489
C -1.255 -0.708 1.329
H 1.061 1.240 -3.474
C 0.869 -0.014 -0.413
H 0.142 0.651 2.232
H 1.386 -1.716 0.774
C 0.120 -0.397 1.918
H -1.255 -1.732 0.947
C -1.602 0.251 0.187
C 1.234 -0.639 0.898
H 2.177 -0.233 1.267
H -2.021 -0.652 2.103
H -2.474 -0.113 -0.361
H 0.291 -1.003 2.808
H -1.225 1.264 -2.443
N -0.418 0.906 -1.969
C -0.416 0.370 -0.707
H -1.871 1.229 0.598
C 1.674 0.298 -1.547

Vibrational wavenumbers, cm⁻¹: 114, 200, 275, 314, 360, 439, 446, 485, 630, 647, 667, 699, 716, 835, 850, 867, 921, 928, 937, 975, 1078, 1086, 1104, 1108, 1159, 1169, 1198, 1233, 1270, 1286, 1300, 1356, 1371, 1381, 1400, 1445, 1485, 1491, 1494, 1506, 1512, 1526, 1641, 3010, 3015, 3025, 3031, 3056, 3066, 3082, 3086, 3243, 3272, 3687
Zero-point energy: 463.4 kJ/mol
Entropy at 298.15 K (vibrations below 60 cm^-1 counted as 60): 350.9 J/(mol K)
Rotational constants (GHz): 3.330, 1.508, 1.084

c1cc2c([nH]1)CCCCC2, C9H13N:

23
c1cc2c([nH]1)CCCCC2
H -1.283 -2.704 -0.573
H -2.145 -1.116 -2.073
N 1.622 1.690 0.707
C -0.752 -1.750 -0.585
H -0.200 0.475 -2.193
H -2.514 -0.523 -0.470
C -0.640 1.508 -0.359
C 2.523 0.934 1.408
H 3.465 1.341 1.728
H 0.111 -1.876 -1.245
H 2.440 -1.150 2.062
H -1.126 -1.280 1.474
H 0.232 -2.352 1.227
C -0.257 -1.460 0.832
C 0.510 0.945 0.405
C -1.065 0.645 -1.546
C 1.979 -0.317 1.558
H -1.502 1.643 0.303
H -0.371 2.505 -0.717
H 1.756 2.646 0.436
C -1.692 -0.698 -1.172
H -1.795 1.208 -2.131
C 0.703 -0.316 0.925

Vibrational wavenumbers, cm⁻¹: 76, 160, 216, 259, 336, 340, 371, 427, 467, 491, 612, 641, 672, 697, 730, 809, 835, 851, 858, 906, 919, 971, 979, 1050, 1075, 1095, 1100, 1121, 1145, 1184, 1219, 1244, 1269, 1273, 1312, 1321, 1370, 1384, 1387, 1398, 1404, 1445, 1483, 1484, 1486, 1492, 1498, 1508, 1524, 1634, 3004, 3007, 3009, 3021, 3023, 3058, 3062, 3067, 3071, 3073, 3240, 3274, 3683
Zero-point energy: 539.0 kJ/mol
Entropy at 298.15 K (vibrations below 60 cm^-1 counted as 60): 375.1 J/(mol K)
Rotational constants (GHz): 2.438, 1.169, 0.847